Computed bonds broken and formed (isolated molecules, 298.15 K, bond dissociation enthalpies in kcal/mol, from a machine-learned potential, ±0.5 kcal/mol):

O=CC1COC1=O + chloromethane (CCl) -> CC1COC1=O + O=CCl: ΔH -8.5 kcal/mol
  broken: C-C in O=CC1COC1=O 81.1, C-Cl in chloromethane (CCl) 83.6
  formed: C-C in CC1COC1=O 90.3, C-Cl in O=CCl 82.9

C#CC1COC(=O)C1C1CO1 + hydrogen bromide (Br) -> C#CC1COC(=O)C1Br + ethylene oxide (C1CO1): ΔH 12.7 kcal/mol
  broken: C-C in C#CC1COC(=O)C1C1CO1 92.6, Br-H in hydrogen bromide (Br) 87.2
  formed: C-Br in C#CC1COC(=O)C1Br 63.2, C-H in ethylene oxide (C1CO1) 103.9

C#CC1COC(=O)C1C=C + chlorine (ClCl) -> hydrogen chloride (Cl) + C#CC1COC(=O)C1(Cl)C=C: ΔH -26.4 kcal/mol
  broken: H-C in C#CC1COC(=O)C1C=C 81.7, Cl-Cl in chlorine (ClCl) 57.8
  formed: H-Cl in hydrogen chloride (Cl) 103.0, C-Cl in C#CC1COC(=O)C1(Cl)C=C 62.9